Proton affinities, computed (gas phase, 298.15 K, from a machine-learned potential, ±0.03 eV):

**CC(C1CCCc2[nH]ccc2C1)n1cncn1**

ion formed: atom; proton affinity (eV)
- CC(C1CCCc2[nH]ccc2C1)n1c[nH+]cn1: N; 9.975
- CC(C1CCCc2[nH]ccc2C1)n1cnc[nH+]1: N; 9.748

**CC(C1CCCc2cccc(C(F)(F)F)c2C1)n1cnnc1**

- CC(C1CCCc2cccc(C(F)(F)F)c2C1)n1cn[nH+]c1: N; 10.085

**CC(C1CCNC1)C1Cc2ccnnc2C1**

- CC(C1CCNC1)C1Cc2ccn[nH+]c2C1: N; 10.062
- CC(C1CC[NH2+]C1)C1Cc2ccnnc2C1: N; 10.033
- CC(C1CCNC1)C1Cc2cc[nH+]nc2C1: N; 9.965